## Calculated electron affinities of radicals (isolated molecules, 298.15 K, machine-learned potential, ±0.02 eV)

radical	anion	electron affinity (eV)
N#C[CH]CCN=[N+]=[N-]	N#C[CH-]CCN=[N+]=[N-]	1.782
[N-]=[N+]=NCCB([O])O	[N-]=[N+]=NCCB([O-])O	3.456
[N-]=[N+]=NCCC([NH])=O	[N-]=[N+]=NCCC([NH-])=O	3.120
[N-]=[N+]=NCCCC[O]	[N-]=[N+]=NCCCC[O-]	2.227
[N-]=[N+]=NCC[S]	[N-]=[N+]=NCC[S-]	2.462
C=CCC(C)O[O]	C=CCC(C)O[O-]	1.384
CC#CC(C)O[O]	CC#CC(C)O[O-]	1.374